**Computed conformers (gas phase, atoms numbered as in the SMILES, hydrogens last, ±0.4 kJ/mol)**

CC(C)(C)/C=C/C(=O)Cc1ccccc1

conformer	shape	energy above the lowest (kJ/mol)
1	C1-C2-C5-C6 -120°; C5-C6-C7-O8 -178°; C6-C7-C9-C10 -76°; C7-C9-C10-C11 -51°	0.00
2	C1-C2-C5-C6 -123°; C5-C6-C7-O8 179°; C6-C7-C9-C10 73°; C7-C9-C10-C11 50°	0.03
3	C1-C2-C5-C6 -1°; C5-C6-C7-O8 0°; C6-C7-C9-C10 -66°; C7-C9-C10-C11 113°	1.18
4	C1-C2-C5-C6 0°; C5-C6-C7-O8 2°; C6-C7-C9-C10 -61°; C7-C9-C10-C11 120°	1.25

CC(C)(C)/C=C\C(=O)Cc1ccccc1

conformer	shape	energy above the lowest (kJ/mol)
1	C1-C2-C5-C6 -177°; C5-C6-C7-O8 -4°; C6-C7-C9-C10 -67°; C7-C9-C10-C11 -62°	0.00
2	C1-C2-C5-C6 -167°; C5-C6-C7-O8 -24°; C6-C7-C9-C10 -66°; C7-C9-C10-C11 114°	0.07
3	C1-C2-C5-C6 -169°; C5-C6-C7-O8 -21°; C6-C7-C9-C10 -61°; C7-C9-C10-C11 -60°	0.17
4	C1-C2-C5-C6 174°; C5-C6-C7-O8 12°; C6-C7-C9-C10 -68°; C7-C9-C10-C11 114°	0.20
5	C1-C2-C5-C6 -162°; C5-C6-C7-O8 -39°; C6-C7-C9-C10 -80°; C7-C9-C10-C11 101°	0.36

NCc1cccc(S(=O)(=O)NC[N+](=O)[O-])c1

conformer	shape	energy above the lowest (kJ/mol)
1	H17-N1-C2-C3 60°; N1-C2-C3-C4 -85°; C6-C7-S8-O9 -158°; C7-S8-N11-C12 69°; S8-N11-C12-N13 -84°	0.00
2	H17-N1-C2-C3 176°; N1-C2-C3-C4 143°; C6-C7-S8-O9 146°; C7-S8-N11-C12 62°; S8-N11-C12-N13 -87°	3.23
3	H17-N1-C2-C3 -68°; N1-C2-C3-C4 -42°; C6-C7-S8-O9 21°; C7-S8-N11-C12 67°; S8-N11-C12-N13 -85°	3.79
4	H17-N1-C2-C3 57°; N1-C2-C3-C4 -92°; C6-C7-S8-O9 25°; C7-S8-N11-C12 -67°; S8-N11-C12-N13 85°	5.15
5	H17-N1-C2-C3 -174°; N1-C2-C3-C4 41°; C6-C7-S8-O9 -145°; C7-S8-N11-C12 -91°; S8-N11-C12-N13 -78°	12.95

O=C(Nc1ccsc1)[C@H]1CCC[C@H]2NCN[C@H]21

conformer	shape	energy above the lowest (kJ/mol)
1	O1-C2-N3-C4 -1°; C2-N3-C4-C5 -177°; O1-C2-C9-C10 67°; C2 on C9 equatorial; N14 on C13 equatorial; N16 on C17 axial; hydrogen bond N3-H···N16 1.96 Å	0.00
2	O1-C2-N3-C4 0°; C2-N3-C4-C5 5°; O1-C2-C9-C10 67°; C2 on C9 equatorial; N14 on C13 equatorial; N16 on C17 axial; hydrogen bond N3-H···N16 1.94 Å	9.02
3	O1-C2-N3-C4 0°; C2-N3-C4-C5 -179°; O1-C2-C9-C10 76°; hydrogen bond N3-H···N16 1.99 Å	10.71
4	O1-C2-N3-C4 -1°; C2-N3-C4-C5 -178°; O1-C2-C9-C10 75°; hydrogen bond N3-H···N16 2.00 Å	10.76
5	O1-C2-N3-C4 -5°; C2-N3-C4-C5 -178°; O1-C2-C9-C10 -27°; C2 on C9 equatorial; N14 on C13 equatorial; N16 on C17 axial	14.81

O=C(Nc1ccsc1)[C@H]1CCC[C@H]2NCN[C@@H]21

conformer	shape	energy above the lowest (kJ/mol)
1	O1-C2-N3-C4 1°; C2-N3-C4-C5 178°; O1-C2-C9-C10 39°; C2 on C9 equatorial; N14 on C13 equatorial; N16 on C17 equatorial; hydrogen bond N3-H···N16 1.98 Å	0.00
2	O1-C2-N3-C4 -2°; C2-N3-C4-C5 -176°; O1-C2-C9-C10 2°; C2 on C9 equatorial; N14 on C13 equatorial; N16 on C17 equatorial; hydrogen bond N3-H···N16 2.10 Å	6.61
3	O1-C2-N3-C4 1°; C2-N3-C4-C5 -3°; O1-C2-C9-C10 39°; C2 on C9 equatorial; N14 on C13 equatorial; N16 on C17 equatorial; hydrogen bond N3-H···N16 1.96 Å	8.15
4	O1-C2-N3-C4 1°; C2-N3-C4-C5 -179°; O1-C2-C9-C10 -99°; C2 on C9 equatorial; N14 on C13 equatorial; N16 on C17 equatorial	16.36
5	O1-C2-N3-C4 -1°; C2-N3-C4-C5 -179°; O1-C2-C9-C10 18°; hydrogen bond N3-H···N16 2.10 Å	20.27

O=C(Nc1ccsc1)[C@H]1CCC[C@@H]2NCN[C@@H]21

conformer	shape	energy above the lowest (kJ/mol)
1	O1-C2-N3-C4 -2°; C2-N3-C4-C5 -177°; O1-C2-C9-C10 8°; C2 on C9 equatorial; N14 on C13 axial; N16 on C17 equatorial; hydrogen bond N3-H···N16 1.97 Å	0.00
2	O1-C2-N3-C4 1°; C2-N3-C4-C5 -4°; O1-C2-C9-C10 22°; hydrogen bond N3-H···N16 2.02 Å	15.34
3	O1-C2-N3-C4 4°; C2-N3-C4-C5 177°; O1-C2-C9-C10 -96°; C2 on C9 axial; N14 on C13 equatorial; N16 on C17 axial	16.42
4	O1-C2-N3-C4 -4°; C2-N3-C4-C5 -177°; O1-C2-C9-C10 -24°; C2 on C9 axial; N14 on C13 equatorial; N16 on C17 axial	19.77